**Bonds broken and formed (calculated, gas phase, 298.15 K, bond dissociation enthalpies in kcal/mol, from a machine-learned potential, ±0.5 kcal/mol)**

CC(C)C(C)CCl + OO (hydrogen peroxide) → CC(C)O (2-propanol) + CC(O)CCl
Broken: C-C in CC(C)C(C)CCl 84.1, O-O in OO (hydrogen peroxide) 50.1
Formed: C-O in CC(C)O (2-propanol) 95.4, C-O in CC(O)CCl 95.4
ΔH = 134.2 - 190.8 = -56.6 kcal/mol

CCc1ccnc(C)n1 + ClCl (chlorine) → Cc1nccc(Cl)n1 + CCCl (chloroethane)
Broken: C-C in CCc1ccnc(C)n1 98.6, Cl-Cl in ClCl (chlorine) 57.8
Formed: C-Cl in Cc1nccc(Cl)n1 91.9, C-Cl in CCCl (chloroethane) 84.7
ΔH = 156.4 - 176.6 = -20.2 kcal/mol